## Conformers (calculated, gas phase, atoms numbered as in the SMILES, hydrogens last, machine-learned potential, ±0.1 kcal/mol)

### FC(F)(F)c1ccc(COC[C@@H]2CO2)cc1

conformer,shape,energy above the lowest (kcal/mol)
1,F1-C2-C5-C6 151°; C7-C8-C9-O10 122°; C8-C9-O10-C11 -65°; C9-O10-C11-C12 -67°; O10-C11-C12-C13 155°,0.00
2,F1-C2-C5-C6 95°; C7-C8-C9-O10 -156°; C8-C9-O10-C11 -171°; C9-O10-C11-C12 -67°; O10-C11-C12-C13 154°,0.97
3,F1-C2-C5-C6 36°; C7-C8-C9-O10 42°; C8-C9-O10-C11 71°; C9-O10-C11-C12 91°; O10-C11-C12-C13 22°,1.15
4,F1-C2-C5-C6 158°; C7-C8-C9-O10 46°; C8-C9-O10-C11 91°; C9-O10-C11-C12 -61°; O10-C11-C12-C13 157°,1.22
5,F1-C2-C5-C6 -147°; C7-C8-C9-O10 134°; C8-C9-O10-C11 -71°; C9-O10-C11-C12 176°; O10-C11-C12-C13 -98°,1.51

### FC(F)(F)c1ccc(COCCl)cc1

conformer,shape,energy above the lowest (kcal/mol)
1,F1-C2-C5-C6 90°; C7-C8-C9-O10 -65°; C8-C9-O10-C11 -61°; C9-O10-C11-Cl12 -67°,0.00
2,F1-C2-C5-C6 88°; C7-C8-C9-O10 128°; C8-C9-O10-C11 176°; C9-O10-C11-Cl12 -72°,0.91
3,F1-C2-C5-C6 153°; C7-C8-C9-O10 -138°; C8-C9-O10-C11 95°; C9-O10-C11-Cl12 -70°,2.13
4,F1-C2-C5-C6 91°; C7-C8-C9-O10 45°; C8-C9-O10-C11 69°; C9-O10-C11-Cl12 179°,4.46
5,F1-C2-C5-C6 -153°; C7-C8-C9-O10 -152°; C8-C9-O10-C11 -177°; C9-O10-C11-Cl12 180°,4.97

### FC(F)(F)c1ccc(COCc2cccs2)cc1

conformer,shape,energy above the lowest (kcal/mol)
1,F1-C2-C5-C6 147°; C7-C8-C9-O10 134°; C8-C9-O10-C11 -64°; C9-O10-C11-C12 -59°; O10-C11-C12-C13 119°,0.00
2,F1-C2-C5-C6 90°; C7-C8-C9-O10 133°; C8-C9-O10-C11 -63°; C9-O10-C11-C12 -59°; O10-C11-C12-C13 117°,0.01
3,F1-C2-C5-C6 161°; C7-C8-C9-O10 43°; C8-C9-O10-C11 74°; C9-O10-C11-C12 -82°; O10-C11-C12-C13 109°,0.93
4,F1-C2-C5-C6 94°; C7-C8-C9-O10 18°; C8-C9-O10-C11 -174°; C9-O10-C11-C12 -63°; O10-C11-C12-C13 122°,1.03
5,F1-C2-C5-C6 151°; C7-C8-C9-O10 -57°; C8-C9-O10-C11 172°; C9-O10-C11-C12 -67°; O10-C11-C12-C13 127°,1.04

### FC(F)COCc1ccc(Cl)cc1

conformer,shape,energy above the lowest (kcal/mol)
1,F1-C2-C4-O5 -72°; C2-C4-O5-C6 82°; C4-O5-C6-C7 61°; O5-C6-C7-C8 60°,0.00
2,F1-C2-C4-O5 -174°; C2-C4-O5-C6 -180°; C4-O5-C6-C7 -68°; O5-C6-C7-C8 126°,0.01
3,F1-C2-C4-O5 70°; C2-C4-O5-C6 -175°; C4-O5-C6-C7 176°; O5-C6-C7-C8 -43°,0.56
4,F1-C2-C4-O5 -172°; C2-C4-O5-C6 -84°; C4-O5-C6-C7 -167°; O5-C6-C7-C8 48°,0.80
5,F1-C2-C4-O5 -48°; C2-C4-O5-C6 -75°; C4-O5-C6-C7 -58°; O5-C6-C7-C8 120°,1.29